Computed geometry (isolated molecules, Å, at the energy minimum)

20
C9H9NO
O -1.11 2.59 0.21
N -0.06 -0.03 0.09
C -0.47 2.15 -1.00
H 2.24 -1.69 -1.51
C 0.60 -2.29 0.92
H -2.45 3.07 -1.37
C 0.18 -1.86 2.25
C 1.52 -0.97 -1.14
C 1.21 0.30 -1.70
H 0.05 2.93 -1.54
H -0.62 0.20 0.89
H 1.65 0.75 -2.57
H 1.56 -2.80 0.98
H -0.12 -3.02 0.55
C -0.20 -1.47 3.33
H -2.49 1.32 -0.79
C -1.93 2.24 -0.91
C 0.24 0.86 -0.91
H -0.52 -1.14 4.28
C 0.72 -1.14 -0.04

Structure: C#CCc1ccc([C@H]2CO2)[nH]1

17
C8H7NO
H 0.65 -3.52 -1.18
C -0.64 0.37 0.37
N 0.40 -0.27 -0.21
H 1.28 0.14 -0.45
H -2.64 -0.32 0.96
C 1.01 -2.49 -1.04
C -1.67 -0.54 0.53
H -0.70 1.94 1.81
C -1.22 -1.77 0.03
H -1.77 -2.70 -0.01
C 0.07 -1.58 -0.43
C -0.58 1.83 0.74
H 2.66 3.35 -0.31
O 2.13 -2.16 -1.39
C 0.68 2.45 0.33
C 1.74 2.92 -0.01
H -1.40 2.36 0.27

Structure: C#CCc1ccc(C=O)[nH]1

19
C9H8N2
C 0.37 1.00 0.92
C -0.84 -2.18 -0.44
N 0.82 3.05 -1.81
C -0.76 -1.89 -1.87
H -0.42 0.49 -0.98
C 0.69 0.20 1.99
C 0.52 2.48 0.73
C -0.68 -1.58 -3.03
C 0.30 -1.12 1.66
H -1.89 -2.32 -0.18
H -0.33 -3.12 -0.22
C 0.72 2.82 -0.68
H 1.38 2.83 1.30
C -0.24 -1.09 0.40
H 0.40 -2.00 2.28
H 1.15 0.54 2.91
N -0.21 0.20 -0.03
H -0.61 -1.33 -4.06
H -0.35 3.02 1.09

Structure: C#CCc1ccc(CC#N)[nH]1